Conformers, computed (isolated molecules, atoms numbered as in the SMILES, hydrogens last, machine-learned potential, ±0.4 kJ/mol):

CS(=O)(=O)CC[C@H](CC(F)(F)F)[N+](=O)[O-]:

| conformer | shape | energy above the lowest (kJ/mol) |
| --- | --- | --- |
| 1 | C1-S2-C5-C6 -173°; S2-C5-C6-C7 84°; C5-C6-C7-C8 -177°; C6-C7-C8-C9 170°; C7-C8-C9-F10 178° | 0.0 |
| 2 | C1-S2-C5-C6 -106°; S2-C5-C6-C7 70°; C5-C6-C7-C8 180°; C6-C7-C8-C9 169°; C7-C8-C9-F10 58° | 0.4 |
| 3 | C1-S2-C5-C6 178°; S2-C5-C6-C7 172°; C5-C6-C7-C8 175°; C6-C7-C8-C9 166°; C7-C8-C9-F10 178° | 0.6 |
| 4 | C1-S2-C5-C6 179°; S2-C5-C6-C7 74°; C5-C6-C7-C8 175°; C6-C7-C8-C9 69°; C7-C8-C9-F10 -71° | 3.7 |

CS(=O)(=O)CC[C@H](CC(N)=O)S(C)(=O)=O:

| conformer | shape | energy above the lowest (kJ/mol) |
| --- | --- | --- |
| 1 | C1-S2-C5-C6 -169°; S2-C5-C6-C7 -62°; C5-C6-C7-C8 -55°; C6-C7-C8-C9 -50°; C7-C8-C9-N10 -95° | 0.0 |
| 2 | C1-S2-C5-C6 -69°; S2-C5-C6-C7 -178°; C5-C6-C7-C8 -56°; C6-C7-C8-C9 -52°; C7-C8-C9-N10 -100° | 7.2 |
| 3 | C1-S2-C5-C6 -63°; S2-C5-C6-C7 -69°; C5-C6-C7-C8 -64°; C6-C7-C8-C9 -31°; C7-C8-C9-N10 -81°; hydrogen bond N10-H···O14 1.98 Å | 8.0 |
| 4 | C1-S2-C5-C6 -75°; S2-C5-C6-C7 165°; C5-C6-C7-C8 56°; C6-C7-C8-C9 170°; C7-C8-C9-N10 154° | 8.4 |
| 5 | C1-S2-C5-C6 64°; S2-C5-C6-C7 65°; C5-C6-C7-C8 -170°; C6-C7-C8-C9 -47°; C7-C8-C9-N10 -87°; hydrogen bond N10-H···O14 2.12 Å | 9.2 |

CS(=O)(=O)CC[C@H](C[N+](=O)[O-])C(F)(F)F:

| conformer | shape | energy above the lowest (kJ/mol) |
| --- | --- | --- |
| 1 | C1-S2-C5-C6 -59°; S2-C5-C6-C7 -59°; C5-C6-C7-C8 -52°; C6-C7-C8-N9 -57°; C7-C8-N9-O10 -111° | 0.0 |
| 2 | C1-S2-C5-C6 73°; S2-C5-C6-C7 -173°; C5-C6-C7-C8 58°; C6-C7-C8-N9 53°; C7-C8-N9-O10 72° | 2.4 |
| 3 | C1-S2-C5-C6 177°; S2-C5-C6-C7 177°; C5-C6-C7-C8 53°; C6-C7-C8-N9 55°; C7-C8-N9-O10 64° | 5.1 |
| 4 | C1-S2-C5-C6 174°; S2-C5-C6-C7 74°; C5-C6-C7-C8 -150°; C6-C7-C8-N9 -62°; C7-C8-N9-O10 64° | 5.6 |
| 5 | C1-S2-C5-C6 -69°; S2-C5-C6-C7 -177°; C5-C6-C7-C8 -58°; C6-C7-C8-N9 -55°; C7-C8-N9-O10 73° | 6.4 |

CS[C@H](CCC(F)(F)F)CC1CC1:

| conformer | shape | energy above the lowest (kJ/mol) |
| --- | --- | --- |
| 1 | C1-S2-C3-C4 -67°; S2-C3-C4-C5 -64°; C3-C4-C5-C6 175°; C4-C5-C6-F7 180°; S2-C3-C10-C11 -72° | 0.0 |
| 2 | C1-S2-C3-C4 -141°; S2-C3-C4-C5 67°; C3-C4-C5-C6 177°; C4-C5-C6-F7 179°; S2-C3-C10-C11 -59° | 1.3 |
| 3 | C1-S2-C3-C4 -138°; S2-C3-C4-C5 62°; C3-C4-C5-C6 66°; C4-C5-C6-F7 -71°; S2-C3-C10-C11 -60° | 1.4 |
| 4 | C1-S2-C3-C4 -158°; S2-C3-C4-C5 66°; C3-C4-C5-C6 69°; C4-C5-C6-F7 50°; S2-C3-C10-C11 -168° | 2.6 |
| 5 | C1-S2-C3-C4 61°; S2-C3-C4-C5 56°; C3-C4-C5-C6 179°; C4-C5-C6-F7 60°; S2-C3-C10-C11 -59° | 2.9 |

CS[C@H](CCOC(C)=O)COC(C)=O:

| conformer | shape | energy above the lowest (kJ/mol) |
| --- | --- | --- |
| 1 | C1-S2-C3-C4 -170°; S2-C3-C4-C5 64°; C3-C4-C5-O6 59°; C4-C5-O6-C7 -179°; C5-O6-C7-C8 178° | 0.0 |
| 2 | C1-S2-C3-C4 57°; S2-C3-C4-C5 56°; C3-C4-C5-O6 175°; C4-C5-O6-C7 -176°; C5-O6-C7-C8 -179° | 3.6 |
| 3 | C1-S2-C3-C4 74°; S2-C3-C4-C5 67°; C3-C4-C5-O6 63°; C4-C5-O6-C7 -180°; C5-O6-C7-C8 179° | 4.5 |
| 4 | C1-S2-C3-C4 -161°; S2-C3-C4-C5 67°; C3-C4-C5-O6 177°; C4-C5-O6-C7 -83°; C5-O6-C7-C8 178° | 5.3 |
| 5 | C1-S2-C3-C4 -70°; S2-C3-C4-C5 -61°; C3-C4-C5-O6 -70°; C4-C5-O6-C7 -83°; C5-O6-C7-C8 179° | 8.6 |

CSC[C@H](C#N)CCC=O:

| conformer | shape | energy above the lowest (kJ/mol) |
| --- | --- | --- |
| 1 | C1-S2-C3-C4 61°; S2-C3-C4-C5 -177°; C3-C4-C7-C8 -177°; C4-C7-C8-C9 68°; C7-C8-C9-O10 1° | 0.0 |
| 2 | C1-S2-C3-C4 90°; S2-C3-C4-C5 -63°; C3-C4-C7-C8 -178°; C4-C7-C8-C9 69°; C7-C8-C9-O10 3° | 4.6 |
| 3 | C1-S2-C3-C4 -71°; S2-C3-C4-C5 -63°; C3-C4-C7-C8 -178°; C4-C7-C8-C9 68°; C7-C8-C9-O10 3° | 5.2 |
| 4 | C1-S2-C3-C4 76°; S2-C3-C4-C5 -169°; C3-C4-C7-C8 -177°; C4-C7-C8-C9 180°; C7-C8-C9-O10 0° | 8.2 |
| 5 | C1-S2-C3-C4 -179°; S2-C3-C4-C5 -64°; C3-C4-C7-C8 -179°; C4-C7-C8-C9 69°; C7-C8-C9-O10 4° | 10.0 |